Relaxed molecules: computed positions (nm); atoms in the order of the SMILES, hydrogens last

atom,x (nm),y (nm),z (nm)
C1,0.2559,-0.1473,-0.2453
C2,0.1880,-0.0972,-0.1262
C3,0.1318,-0.0553,-0.0280
C4,0.0642,-0.0056,0.0900
C5,0.0660,0.1419,0.1227
C6,-0.0467,0.0967,0.0779
S7,-0.2055,0.1306,0.0127
C8,-0.2914,0.0167,0.1225
O9,-0.2443,0.2673,0.0516
H10,0.3588,-0.1121,-0.2489
H11,0.2052,-0.1136,-0.3356
H12,0.2572,-0.2562,-0.2458
H13,0.0584,-0.0767,0.1719
H14,0.1280,0.2241,0.1530
H15,-0.2527,-0.0837,0.1066
H16,-0.3966,0.0216,0.0957
H17,-0.2764,0.0494,0.2251

Bonds of each atom but hydrogen, with their lengths:
C1: C2 0.1460, H10 0.1088, H11 0.1089, H12 0.1089
C2: C1 0.1460, C3 0.1207
C3: C2 0.1207, C4 0.1448
C4: C3 0.1448, C5 0.1511, C6 0.1514, H13 0.1086
C5: C4 0.1511, C6 0.1294, H14 0.1073
C6: C4 0.1514, C5 0.1294, S7 0.1750
S7: C6 0.1750, C8 0.1800, O9 0.1473
C8: S7 0.1800, H15 0.1088, H16 0.1087, H17 0.1087
O9: S7 0.1473

Double bonds: C5=C6, S7=O9
Triple bond: C2#C3

SMILES: CC#C[C@H]1C=C1[S@@](C)=O

atom,x (nm),y (nm),z (nm)
C1,0.0872,-0.0555,-0.2237
C2,-0.0258,0.0140,-0.2117
C3,-0.0632,0.1012,-0.0953
C4,0.0401,0.1096,0.0138
C5,0.0008,0.1550,0.1517
C6,0.0445,0.0127,0.1294
C7,-0.0556,-0.0991,0.1448
N8,-0.0270,-0.2214,0.0703
H9,0.1630,-0.0544,-0.1466
H10,0.1066,-0.1152,-0.3117
H11,-0.0984,0.0095,-0.2922
H12,-0.0834,0.2019,-0.1333
H13,-0.1587,0.0666,-0.0546
H14,0.1369,0.1443,-0.0200
H15,-0.1048,0.1707,0.1695
H16,0.0661,0.2224,0.2049
H17,0.1439,-0.0121,0.1646
H18,-0.1547,-0.0643,0.1155
H19,-0.0631,-0.1254,0.2505
H20,0.0603,-0.2614,0.1018
H21,-0.0146,-0.1992,-0.0277

Bonds of each atom but hydrogen, with their lengths:
C1: C2 0.1332, H9 0.1081, H10 0.1081
C2: C1 0.1332, C3 0.1502, H11 0.1085
C3: C2 0.1502, C4 0.1505, H12 0.1095, H13 0.1094
C4: C3 0.1505, C5 0.1504, C6 0.1509, H14 0.1082
C5: C4 0.1504, C6 0.1505, H15 0.1082, H16 0.1079
C6: C4 0.1509, C5 0.1505, C7 0.1509, H17 0.1083
C7: C6 0.1509, N8 0.1460, H18 0.1090, H19 0.1092
N8: C7 0.1460, H20 0.1011, H21 0.1012

Double bond: C1=C2

SMILES: C=CC[C@H]1C[C@H]1CN

atom,x (nm),y (nm),z (nm)
O1,0.0971,-0.0216,0.2001
C2,0.0500,-0.0116,0.0903
C3,-0.0674,0.0769,0.0498
C4,-0.1803,0.0706,0.1501
Cl5,-0.2506,-0.0935,0.1590
C6,-0.0976,0.0366,-0.0945
C7,0.0383,-0.0077,-0.1506
C8,0.0995,-0.0853,-0.0351
N9,0.2482,-0.0892,-0.0352
O10,0.3016,-0.1973,-0.0167
O11,0.3061,0.0171,-0.0518
H12,-0.0279,0.1792,0.0516
H13,-0.1435,0.0938,0.2496
H14,-0.2611,0.1381,0.1238
H15,-0.1678,-0.0468,-0.0953
H16,-0.1411,0.1178,-0.1523
H17,0.1011,0.0788,-0.1713
H18,0.0297,-0.0674,-0.2410
H19,0.0660,-0.1887,-0.0305

Bonds of each atom but hydrogen, with their lengths:
O1: C2 0.1199
C2: O1 0.1199, C3 0.1525, C8 0.1536
C3: C2 0.1525, C4 0.1511, C6 0.1528, H12 0.1097
C4: C3 0.1511, Cl5 0.1787, H13 0.1086, H14 0.1085
Cl5: C4 0.1787
C6: C3 0.1528, C7 0.1536, H15 0.1090, H16 0.1087
C7: C6 0.1536, C8 0.1520, H17 0.1089, H18 0.1087
C8: C2 0.1536, C7 0.1520, N9 0.1488, H19 0.1088
N9: C8 0.1488, O10 0.1220, O11 0.1222
O10: N9 0.1220
O11: N9 0.1222

Double bonds: O1=C2, N9=O10

C3 [C@H]: H12, C4, C6 anticlockwise seen from C2

SMILES: O=C1[C@H](CCl)CC[C@H]1[N+](=O)[O-]